# Conformers of C=C[C@H](CO)OC/C=C\c1ccc(N)cc1 (calculated, gas phase, atoms numbered as in the SMILES, hydrogens last, machine-learned potential, ±0.4 kJ/mol)

conformer: shape, relative energy (kJ/mol)
1: C1-C2-C3-C4 106°; C2-C3-C4-O5 177°; C3-C4-O5-H23 51°; C2-C3-O6-C7 -76°; C3-O6-C7-C8 -152°, 0.00
2: C1-C2-C3-C4 -120°; C2-C3-C4-O5 -179°; C3-C4-O5-H23 48°; C2-C3-O6-C7 -64°; C3-O6-C7-C8 98°; hydrogen bond O5-H···O6 2.22 Å, 1.49
3: C1-C2-C3-C4 -126°; C2-C3-C4-O5 -63°; C3-C4-O5-H23 -53°; C2-C3-O6-C7 -57°; C3-O6-C7-C8 99°, 4.74
4: C1-C2-C3-C4 122°; C2-C3-C4-O5 172°; C3-C4-O5-H23 -62°; C2-C3-O6-C7 -153°; C3-O6-C7-C8 68°, 8.40
5: C1-C2-C3-C4 -122°; C2-C3-C4-O5 -61°; C3-C4-O5-H23 -60°; C2-C3-O6-C7 -68°; C3-O6-C7-C8 -179°, 9.61